Computed conformers (isolated molecules, atoms numbered as in the SMILES, hydrogens last, ±0.4 kJ/mol)

O=C(Cc1cnncn1)c1ccccc1:

{"conformer": "1", "shape": "O1-C2-C3-C4 -97°; C2-C3-C4-C5 65°; O1-C2-C10-C11 -5°", "energy_above_the_lowest_kj_per_mol": 0.0}
{"conformer": "2", "shape": "O1-C2-C3-C4 -6°; C2-C3-C4-C5 64°; O1-C2-C10-C11 2°", "energy_above_the_lowest_kj_per_mol": 1.9}

COc1ccc(C(=S)Cc2ccc(Cl)cc2)cc1:

{"conformer": "1", "shape": "C1-O2-C3-C4 180°; C5-C6-C7-S8 1°; C6-C7-C9-C10 70°; C7-C9-C10-C11 -138°", "energy_above_the_lowest_kj_per_mol": 0.0}
{"conformer": "2", "shape": "C1-O2-C3-C4 0°; C5-C6-C7-S8 180°; C6-C7-C9-C10 70°; C7-C9-C10-C11 -143°", "energy_above_the_lowest_kj_per_mol": 0.1}
{"conformer": "3", "shape": "C1-O2-C3-C4 -1°; C5-C6-C7-S8 -180°; C6-C7-C9-C10 73°; C7-C9-C10-C11 48°", "energy_above_the_lowest_kj_per_mol": 0.1}
{"conformer": "4", "shape": "C1-O2-C3-C4 -179°; C5-C6-C7-S8 -3°; C6-C7-C9-C10 75°; C7-C9-C10-C11 -133°", "energy_above_the_lowest_kj_per_mol": 0.2}
{"conformer": "5", "shape": "C1-O2-C3-C4 -1°; C5-C6-C7-S8 20°; C6-C7-C9-C10 76°; C7-C9-C10-C11 71°", "energy_above_the_lowest_kj_per_mol": 2.3}

CC(=O)NC(=O)/C=C\[C@@H](O)c1ccc(N)cc1:

{"conformer": "1", "shape": "C1-C2-N4-C5 0°; C2-N4-C5-O6 1°; N4-C5-C7-C8 -169°; C7-C8-C9-O10 144°; C8-C9-O10-H25 172°", "energy_above_the_lowest_kj_per_mol": 0.0}
{"conformer": "2", "shape": "C1-C2-N4-C5 3°; C2-N4-C5-O6 2°; N4-C5-C7-C8 -170°; C7-C8-C9-O10 144°; C8-C9-O10-H25 173°", "energy_above_the_lowest_kj_per_mol": 0.2}
{"conformer": "3", "shape": "C1-C2-N4-C5 1°; C2-N4-C5-O6 1°; N4-C5-C7-C8 -167°; C7-C8-C9-O10 137°; C8-C9-O10-H25 -68°", "energy_above_the_lowest_kj_per_mol": 3.7}
{"conformer": "4", "shape": "C1-C2-N4-C5 2°; C2-N4-C5-O6 0°; N4-C5-C7-C8 -163°; C7-C8-C9-O10 134°; C8-C9-O10-H25 -67°", "energy_above_the_lowest_kj_per_mol": 3.8}
{"conformer": "5", "shape": "C1-C2-N4-C5 4°; C2-N4-C5-O6 -18°; N4-C5-C7-C8 -52°; C7-C8-C9-O10 -164°; C8-C9-O10-H25 168°", "energy_above_the_lowest_kj_per_mol": 7.1}

C/N=C(/Br)CCF:

{"conformer": "1", "shape": "N2-C3-C5-C6 104°; C3-C5-C6-F7 -64°", "energy_above_the_lowest_kj_per_mol": 0.0}
{"conformer": "2", "shape": "N2-C3-C5-C6 89°; C3-C5-C6-F7 67°", "energy_above_the_lowest_kj_per_mol": 12.1}

COc1ccc(/N=C/C(=O)c2cccc(OC(F)(F)F)n2)cn1:

{"conformer": "1", "shape": "C1-O2-C3-C4 179°; C5-C6-N7-C8 20°; N7-C8-C9-O10 -10°; C8-C9-C11-C12 179°; C14-C15-O16-C17 -179°", "energy_above_the_lowest_kj_per_mol": 0.0}
{"conformer": "2", "shape": "C1-O2-C3-C4 -179°; C5-C6-N7-C8 -18°; N7-C8-C9-O10 16°; C8-C9-C11-C12 -175°; C14-C15-O16-C17 -178°", "energy_above_the_lowest_kj_per_mol": 0.2}
{"conformer": "3", "shape": "C1-O2-C3-C4 179°; C5-C6-N7-C8 141°; N7-C8-C9-O10 93°; C8-C9-C11-C12 172°; C14-C15-O16-C17 -175°", "energy_above_the_lowest_kj_per_mol": 7.2}
{"conformer": "4", "shape": "C1-O2-C3-C4 -180°; C5-C6-N7-C8 145°; N7-C8-C9-O10 171°; C8-C9-C11-C12 -35°; C14-C15-O16-C17 178°", "energy_above_the_lowest_kj_per_mol": 8.7}

CC(=O)Nc1scc2c1CCN[C@@H]2N/C=N/O:

{"conformer": "1", "shape": "C1-C2-N4-C5 178°; C2-N4-C5-S6 5°; N12-C13-N14-C15 65°; C13-N14-C15-N16 9°; C15-N16-O17-H31 179°", "energy_above_the_lowest_kj_per_mol": 0.0}
{"conformer": "2", "shape": "C1-C2-N4-C5 179°; C2-N4-C5-S6 3°; N12-C13-N14-C15 65°; C13-N14-C15-N16 9°; C15-N16-O17-H31 -179°", "energy_above_the_lowest_kj_per_mol": 0.2}
{"conformer": "3", "shape": "C1-C2-N4-C5 180°; C2-N4-C5-S6 3°; N12-C13-N14-C15 158°; C13-N14-C15-N16 -8°; C15-N16-O17-H31 -177°", "energy_above_the_lowest_kj_per_mol": 8.0}
{"conformer": "4", "shape": "C1-C2-N4-C5 179°; C2-N4-C5-S6 4°; N12-C13-N14-C15 73°; C13-N14-C15-N16 -141°; C15-N16-O17-H31 -178°", "energy_above_the_lowest_kj_per_mol": 8.4}
{"conformer": "5", "shape": "C1-C2-N4-C5 180°; C2-N4-C5-S6 3°; N12-C13-N14-C15 156°; C13-N14-C15-N16 143°; C15-N16-O17-H31 179°", "energy_above_the_lowest_kj_per_mol": 9.5}